# Computed bond lengths and angles (gas phase, atoms numbered as in the SMILES, hydrogens last)

## C/C(=N/c1ccsc1)[C@@H]1CCNCC[C@@H]1C(F)F

| bond | length (Å) |
| --- | --- |
| C1-C2 | 1.503 |
| C2=N3 | 1.279 |
| N3-C4 | 1.410 |
| C4:C5 | 1.428 |
| C5:C6 | 1.365 |
| C6:S7 | 1.709 |
| S7:C8 | 1.713 |
| C2-C9 | 1.522 |
| C9-C10 | 1.536 |
| C10-C11 | 1.525 |
| C11-N12 | 1.453 |
| N12-C13 | 1.459 |
| C13-C14 | 1.526 |
| C14-C15 | 1.534 |
| C15-C16 | 1.512 |
| C16-F17 | 1.366 |
| C16-F18 | 1.361 |
| C8:C4 | 1.369 |
| C15-C9 | 1.550 |
| C1-H19 | 1.089 |
| C1-H20 | 1.090 |
| C1-H21 | 1.086 |
| C5-H22 | 1.079 |
| C6-H23 | 1.077 |
| C8-H24 | 1.077 |
| C9-H25 | 1.093 |
| C10-H26 | 1.091 |
| C10-H27 | 1.090 |
| C11-H28 | 1.090 |
| C11-H29 | 1.102 |
| N12-H30 | 1.010 |
| C13-H31 | 1.101 |
| C13-H32 | 1.089 |
| C14-H33 | 1.090 |
| C14-H34 | 1.090 |
| C15-H35 | 1.093 |
| C16-H36 | 1.090 |

| angle | value (degrees) |
| --- | --- |
| C1-C2-N3 | 117.1 |
| C1-C2-C9 | 119.0 |
| N3-C2-C9 | 124.0 |
| C2-N3-C4 | 120.0 |
| N3-C4-C5 | 123.3 |
| N3-C4-C8 | 124.4 |
| C5-C4-C8 | 112.1 |
| C4-C5-C6 | 112.3 |
| C5-C6-S7 | 111.9 |
| C6-S7-C8 | 92.0 |
| S7-C8-C4 | 111.7 |
| C2-C9-C10 | 113.2 |
| C2-C9-C15 | 110.5 |
| C10-C9-C15 | 115.2 |

## C/C(=N\c1ccsc1)[C@@H]1CCNCC[C@H]1C(F)F

| bond | length (Å) |
| --- | --- |
| C1-C2 | 1.502 |
| C2=N3 | 1.276 |
| N3-C4 | 1.404 |
| C4:C5 | 1.426 |
| C5:C6 | 1.364 |
| C6:S7 | 1.711 |
| S7:C8 | 1.712 |
| C2-C9 | 1.515 |
| C9-C10 | 1.537 |
| C10-C11 | 1.525 |
| C11-N12 | 1.458 |
| N12-C13 | 1.457 |
| C13-C14 | 1.523 |
| C14-C15 | 1.535 |
| C15-C16 | 1.512 |
| C16-F17 | 1.371 |
| C16-F18 | 1.362 |
| C8:C4 | 1.371 |
| C15-C9 | 1.540 |
| C1-H19 | 1.090 |
| C1-H20 | 1.092 |
| C1-H21 | 1.086 |
| C5-H22 | 1.079 |
| C6-H23 | 1.077 |
| C8-H24 | 1.077 |
| C9-H25 | 1.094 |
| C10-H26 | 1.091 |
| C10-H27 | 1.094 |
| C11-H28 | 1.098 |
| C11-H29 | 1.090 |
| N12-H30 | 1.009 |
| C13-H31 | 1.099 |
| C13-H32 | 1.091 |
| C14-H33 | 1.089 |
| C14-H34 | 1.091 |
| C15-H35 | 1.091 |
| C16-H36 | 1.086 |

| angle | value (degrees) |
| --- | --- |
| C1-C2-N3 | 126.7 |
| C1-C2-C9 | 115.6 |
| N3-C2-C9 | 117.7 |
| C2-N3-C4 | 121.4 |
| N3-C4-C5 | 121.5 |
| N3-C4-C8 | 126.1 |
| C5-C4-C8 | 112.1 |
| C4-C5-C6 | 112.3 |
| C5-C6-S7 | 111.9 |
| C6-S7-C8 | 92.0 |
| S7-C8-C4 | 111.6 |
| C2-C9-C10 | 106.4 |
| C2-C9-C15 | 114.5 |
| C10-C9-C15 | 113.1 |

## C/C(=N\c1cnon1)n1cnnc1CC[N+](=O)[O-]

| bond | length (Å) |
| --- | --- |
| C1-C2 | 1.496 |
| C2=N3 | 1.274 |
| N3-C4 | 1.385 |
| C4:C5 | 1.424 |
| C5:N6 | 1.298 |
| N6:O7 | 1.372 |
| O7:N8 | 1.366 |
| C2-N9 | 1.408 |
| N9:C10 | 1.379 |
| C10:N11 | 1.295 |
| N11:N12 | 1.388 |
| N12:C13 | 1.301 |
| C13-C14 | 1.488 |
| C14-C15 | 1.526 |
| C15-N16 | 1.492 |
| N16=O17 | 1.224 |
| N16-O18 | 1.218 |
| N8:C4 | 1.308 |
| C13:N9 | 1.391 |
| C1-H19 | 1.083 |
| C1-H20 | 1.090 |
| C1-H21 | 1.088 |
| C5-H22 | 1.077 |
| C10-H23 | 1.074 |
| C14-H24 | 1.087 |
| C14-H25 | 1.087 |
| C15-H26 | 1.083 |
| C15-H27 | 1.086 |

| angle | value (degrees) |
| --- | --- |
| C1-C2-N3 | 128.5 |
| C1-C2-N9 | 115.3 |
| N3-C2-N9 | 116.2 |
| C2-N3-C4 | 122.6 |
| N3-C4-C5 | 124.7 |
| N3-C4-N8 | 126.3 |
| C5-C4-N8 | 108.8 |
| C4-C5-N6 | 108.7 |
| C5-N6-O7 | 105.8 |
| N6-O7-N8 | 111.3 |
| O7-N8-C4 | 105.4 |
| C2-N9-C10 | 126.4 |
| C2-N9-C13 | 130.1 |
| C10-N9-C13 | 103.5 |